Deprotonation enthalpies (calculated, gas phase, 298.15 K, machine-learned potential, ±0.02 eV):

**CN(CC=O)C(=O)CC(=O)O**

{"ion_formed": "CN(CC=O)C(=O)CC(=O)[O-]", "atom": "O", "deprotonation_enthalpy_ev": 14.411}
{"ion_formed": "CN([CH-]C=O)C(=O)CC(=O)O", "atom": "C", "deprotonation_enthalpy_ev": 14.481}
{"ion_formed": "CN(CC=O)C(=O)[CH-]C(=O)O", "atom": "C", "deprotonation_enthalpy_ev": 14.525}

**CN(CC=O)C(=O)CC(C)(C)C**

{"ion_formed": "CN([CH-]C=O)C(=O)CC(C)(C)C", "atom": "C", "deprotonation_enthalpy_ev": 15.045}
{"ion_formed": "CN(CC=O)C(=O)[CH-]C(C)(C)C", "atom": "C", "deprotonation_enthalpy_ev": 15.834}

**CN(CC=O)C(=O)CC1CC1**

{"ion_formed": "CN([CH-]C=O)C(=O)CC1CC1", "atom": "C", "deprotonation_enthalpy_ev": 15.042}
{"ion_formed": "CN(CC=O)C(=O)[CH-]C1CC1", "atom": "C", "deprotonation_enthalpy_ev": 15.863}

**CN(CC=O)C(=O)CCN**

{"ion_formed": "CN([CH-]C=O)C(=O)CCN", "atom": "C", "deprotonation_enthalpy_ev": 15.196}
{"ion_formed": "CN(CC=O)C(=O)[CH-]CN", "atom": "C", "deprotonation_enthalpy_ev": 15.766}
{"ion_formed": "CN(CC=O)C(=O)CC[NH-]", "atom": "N", "deprotonation_enthalpy_ev": 16.711}

**CN(CC=O)C(=O)CCO**

{"ion_formed": "CN([CH-]C=O)C(=O)CCO", "atom": "C", "deprotonation_enthalpy_ev": 14.896}
{"ion_formed": "CN(CC=O)C(=O)[CH-]CO", "atom": "C", "deprotonation_enthalpy_ev": 15.681}
{"ion_formed": "CN(CC=O)C(=O)CC[O-]", "atom": "O", "deprotonation_enthalpy_ev": 15.788}

**CN(CC=O)C(=O)CCc1ccccc1**

{"ion_formed": "CN([CH-]C=O)C(=O)CCc1ccccc1", "atom": "C", "deprotonation_enthalpy_ev": 15.018}
{"ion_formed": "CN(CC=O)C(=O)[CH-]Cc1ccccc1", "atom": "C", "deprotonation_enthalpy_ev": 15.736}

**CN(CC=O)C(=O)CCl**

{"ion_formed": "CN([CH-]C=O)C(=O)CCl", "atom": "C", "deprotonation_enthalpy_ev": 14.834}
{"ion_formed": "CN(CC=O)C(=O)[CH-]Cl", "atom": "C", "deprotonation_enthalpy_ev": 15.595}

**CN(CC=O)C(=O)CF**

{"ion_formed": "CN([CH-]C=O)C(=O)CF", "atom": "C", "deprotonation_enthalpy_ev": 14.872}
{"ion_formed": "CN(CC=O)C(=O)[CH-]F", "atom": "C", "deprotonation_enthalpy_ev": 15.917}